Bond lengths and angles (calculated, isolated molecules, atoms numbered as in the SMILES, hydrogens last)

CC(C)[C@@H]1C(=O)N[C@H]1CN

bond,length (Å)
C1-C2,1.524
C2-C3,1.524
C2-C4,1.520
C4-C5,1.539
C5=O6,1.203
C5-N7,1.374
N7-C8,1.473
C8-C9,1.509
C9-N10,1.461
C8-C4,1.550

angle,value (degrees)
C1-C2-C3,111.1
C1-C2-C4,110.3
C3-C2-C4,110.4
C2-C4-C5,115.7
C2-C4-C8,117.6
C5-C4-C8,85.4
C4-C5-O6,135.9
C4-C5-N7,91.8
O6-C5-N7,132.3
C5-N7-C8,94.7
N7-C8-C9,114.0
N7-C8-C4,87.7
C9-C8-C4,117.5
C8-C9-N10,109.7

CC(C)[C@@H]1C(=O)N[C@@H]1F

bond,length (Å)
C1-C2,1.524
C2-C3,1.525
C2-C4,1.519
C4-C5,1.541
C5=O6,1.198
C5-N7,1.380
N7-C8,1.429
C8-F9,1.380
C8-C4,1.550

angle,value (degrees)
C1-C2-C3,111.0
C1-C2-C4,110.4
C3-C2-C4,109.6
C2-C4-C5,117.9
C2-C4-C8,118.1
C5-C4-C8,84.7
C4-C5-O6,136.8
C4-C5-N7,90.9
O6-C5-N7,132.2
C5-N7-C8,95.6
N7-C8-F9,112.5
N7-C8-C4,88.7
F9-C8-C4,114.2

CC(C)[C@@H]1C(=O)N[C@H]1F

bond,length (Å)
C1-C2,1.524
C2-C3,1.524
C2-C4,1.519
C4-C5,1.540
C5=O6,1.199
C5-N7,1.379
N7-C8,1.433
C8-F9,1.376
C8-C4,1.543

angle,value (degrees)
C1-C2-C3,111.2
C1-C2-C4,110.4
C3-C2-C4,110.1
C2-C4-C5,116.4
C2-C4-C8,118.0
C5-C4-C8,84.7
C4-C5-O6,136.6
C4-C5-N7,91.0
O6-C5-N7,132.3
C5-N7-C8,95.2
N7-C8-F9,113.1
N7-C8-C4,88.9
F9-C8-C4,114.6

CC(C)[C@@H]1NC(=O)[C@@H]1C(F)F

bond,length (Å)
C1-C2,1.524
C2-C3,1.525
C2-C4,1.519
C4-N5,1.474
N5-C6,1.363
C6=O7,1.202
C6-C8,1.542
C8-C9,1.502
C9-F10,1.362
C9-F11,1.358
C8-C4,1.564

angle,value (degrees)
C1-C2-C3,110.2
C1-C2-C4,110.2
C3-C2-C4,109.1
C2-C4-N5,115.7
C2-C4-C8,122.9
N5-C4-C8,86.6
C4-N5-C6,96.1
N5-C6-O7,133.8
N5-C6-C8,91.5
O7-C6-C8,134.8
C6-C8-C9,113.5
C6-C8-C4,85.7
C9-C8-C4,123.1
C8-C9-F10,111.1